**Bonds broken and formed (computed, gas phase, 298.15 K, bond dissociation enthalpies in kcal/mol, ±0.6 kcal/mol)**

CC(=O)N1CCC(Cc2ccccc2)CC1 + O (water) → O=C(O)N1CCC(Cc2ccccc2)CC1 + C (methane): ΔH -7.8 kcal/mol
  broken: C-C in CC(=O)N1CCC(Cc2ccccc2)CC1 85.8, O-H in O (water) 118.6
  formed: C-O in O=C(O)N1CCC(Cc2ccccc2)CC1 107.5, C-H in C (methane) 104.7